Electron affinities of radicals, computed (isolated molecules, 298.15 K, machine-learned potential, ±2 kJ/mol)

radical	anion	electron affinity (kJ/mol)
CCc1nc(C[O])co1	CCc1nc(C[O-])co1	201.8